Reaction energies (computed, isolated molecules, 298.15 K, ±1 kcal/mol)

| reaction | type | heat of reaction (kcal/mol) |
| --- | --- | --- |
| N#Cc1ccc(CC(N)(C#N)C=O)cc1 + NO → N#Cc1ccc(CC(N)(C#N)C=NO)cc1 + O | oxime formation | -12.1 |
| N#Cc1ccc(CC(N)(C#N)C=O)cc1 + C → CCc1ccc(C#N)cc1 + N#CC(N)C=O | exchange of groups with methane | 6.7 |
| N#Cc1ccc(CC(N)(C#N)C=O)cc1 + CN → CN=CC(N)(C#N)Cc1ccc(C#N)cc1 + O | imine formation with methylamine | -7.4 |
| N#Cc1ccc(CC(N)(C#N)C=O)cc1 + ClCl → N#Cc1ccc(C(Cl)C(N)(C#N)C=O)cc1 + Cl | chlorination of a saturated carbon | -26.3 |
| N#Cc1ccc(CC(N)(C#N)C=O)cc1 + O → N#Cc1ccc(CC(N)(C#N)C(O)O)cc1 | hydration of the carbonyl group | -12.8 |
| N#Cc1ccc(CC(N)(C#N)C=O)cc1 + ClCl → N#Cc1ccc(CC(N)(C#N)C=O)cc1Cl + Cl | chlorination of the aromatic ring | -25.9 |
| N#Cc1ccc(CC(N)(C#N)C=O)cc1 + O[N+](=O)[O-] → N#Cc1ccc(CC(N)(C#N)C=O)c([N+](=O)[O-])c1 + O | nitration of the aromatic ring with nitric acid | -25.0 |
| N#Cc1ccc(CC(N)(C#N)C=O)cc1 + O → N#Cc1ccc(CC(N)(C=O)C(N)=O)cc1 | addition of water to the C≡N bond | -26.0 |
| N#Cc1ccc(CC(N)(C#N)OC(F)(F)F)cc1 + ClCl → N#Cc1ccc(C(Cl)C(N)(C#N)OC(F)(F)F)cc1 + Cl | chlorination of a saturated carbon | -24.6 |
| N#Cc1ccc(CC(N)(C#N)OC(F)(F)F)cc1 + O[N+](=O)[O-] → N#Cc1ccc(CC(N)(C#N)OC(F)(F)F)cc1[N+](=O)[O-] + O | nitration of the aromatic ring with nitric acid | -22.8 |
| N#Cc1ccc(CC(N)(C#N)OC(F)(F)F)cc1 + O → N#Cc1ccc(CC(N)(OC(F)(F)F)C(N)=O)cc1 | addition of water to the C≡N bond | -24.5 |
| N#Cc1ccc(CC(N)(C#N)OC(F)(F)F)cc1 + O → N#CC(N)(Cc1ccc(C(N)=O)cc1)OC(F)(F)F | addition of water to the C≡N bond | -18.1 |
| N#Cc1ccc(CC(N)(C#N)OC(F)(F)F)cc1 + C → CC(N)(C#N)OC(F)(F)F + Cc1ccc(C#N)cc1 | exchange of groups with methane | 1.6 |
| N#Cc1ccc(CC(N)(C#N)OC(F)(F)F)cc1 + ClCl → N#Cc1ccc(CC(N)(C#N)OC(F)(F)F)cc1Cl + Cl | chlorination of the aromatic ring | -26.8 |
| N#Cc1ccc(CC(N)(C#N)OC(F)(F)F)cc1 + C → CCc1ccc(C#N)cc1 + N#CC(N)OC(F)(F)F | exchange of groups with methane | 5.6 |
| N#Cc1ccc(CC(N)(C#N)OC(F)(F)F)cc1 + O[N+](=O)[O-] → N#Cc1ccc(CC(N)(C#N)OC(F)(F)F)c([N+](=O)[O-])c1 + O | nitration of the aromatic ring with nitric acid | -25.1 |